Distorted molecules: computed positions (Å) and forces (kJ/mol/Å, ±0.9); atoms in the order of the SMILES, hydrogens last

O=CCOCOC[N+](=O)[O-]

Energy above the relaxed shape: 414.0 kJ/mol

Positions:
O1 0.994 1.017 1.538
C2 0.357 0.189 2.299
C3 -0.899 -0.556 1.911
O4 -1.378 -0.065 0.660
C5 -1.127 -0.766 -0.436
O6 0.423 -0.599 -0.623
C7 0.855 0.550 -1.164
N8 0.680 0.663 -2.548
O9 -0.080 0.131 -3.073
O10 1.213 1.831 -3.159
H11 0.876 -0.202 3.274
H12 -0.559 -1.607 1.629
H13 -1.639 -0.506 2.842
H14 -1.485 -0.387 -1.240
H15 -1.158 -1.812 -0.350
H16 0.229 1.544 -0.750
H17 1.784 0.757 -0.945

Forces:
O1 -288.2 -312.1 353.0
C2 380.9 195.9 -177.7
C3 15.5 -70.4 -27.7
O4 -232.2 143.1 200.4
C5 628.8 -101.4 398.2
O6 -123.8 -192.8 -35.1
C7 -496.3 266.9 298.2
N8 996.4 1275.2 149.1
O9 -1080.4 -918.4 -747.7
O10 -44.4 -367.9 262.5
H11 -96.2 82.8 -134.3
H12 -36.7 82.4 128.7
H13 107.1 -21.0 -233.4
H14 -294.6 237.8 -470.7
H15 -41.7 -136.2 13.6
H16 138.0 -238.2 -96.9
H17 467.7 74.0 119.5

C=CC[C@@H](F)Cc1ccc(C#N)cc1

Energy above the relaxed shape: 805.7 kJ/mol

Positions:
C1 2.753 1.292 -0.475
C2 2.775 0.537 0.565
C3 1.627 0.576 1.307
C4 1.058 -0.774 1.642
F5 0.290 -0.710 2.958
C6 0.481 -1.588 0.691
C7 -0.627 -0.799 -0.159
C8 -0.609 -0.373 -1.430
C9 -1.527 0.373 -1.829
C10 -2.643 0.467 -1.236
C11 -3.714 1.309 -1.833
N12 -4.599 1.715 -2.430
C13 -3.000 0.033 0.021
C14 -1.874 -0.719 0.698
H15 3.773 1.296 -1.313
H16 2.047 1.883 -1.031
H17 3.606 -0.092 0.697
H18 2.078 0.819 2.154
H19 0.901 1.150 1.032
H20 2.077 -1.537 2.177
H21 1.324 -1.815 -0.455
H22 0.179 -2.566 1.044
H23 0.553 -0.539 -2.005
H24 -1.481 0.868 -2.771
H25 -3.851 0.104 0.678
H26 -1.709 -1.124 1.644

Forces:
C1 496.3 146.5 -671.3
C2 136.0 -30.7 -339.1
C3 -82.0 -544.5 304.7
C4 544.6 -129.6 658.0
F5 40.6 22.2 -258.7
C6 -103.8 -115.2 -812.4
C7 -242.3 -315.9 611.6
C8 1092.5 -436.4 74.8
C9 -52.3 364.6 -702.2
C10 -881.8 329.8 316.4
C11 195.8 -183.7 50.1
N12 -138.5 105.9 -73.9
C13 414.7 -361.0 386.5
C14 71.7 277.7 -600.5
H15 -256.0 -10.9 270.4
H16 -84.8 10.6 97.7
H17 72.1 -63.5 80.9
H18 53.1 180.1 456.5
H19 -369.5 373.1 -174.7
H20 -249.4 224.6 -168.0
H21 -166.2 50.3 373.6
H22 -19.6 0.8 -12.9
H23 -359.3 58.7 134.3
H24 27.5 21.7 -63.7
H25 -63.3 57.1 -92.1
H26 -75.9 -32.4 153.8

COC[C@@H]1CCC=C[C@@H]1C(C)C

Energy above the relaxed shape: 195.1 kJ/mol

Positions:
C1 -2.392 -0.530 2.483
O2 -1.080 -0.785 2.342
C3 -0.928 -0.297 1.024
C4 0.525 -0.460 0.610
C5 1.465 0.235 1.597
C6 1.174 1.728 1.688
C7 0.964 2.328 0.330
C8 0.799 1.600 -0.778
C9 0.789 0.089 -0.803
C10 -0.145 -0.473 -1.892
C11 0.301 -0.036 -3.285
C12 -0.194 -1.998 -1.852
H13 -2.715 0.397 2.810
H14 -3.098 -1.200 2.132
H15 -2.463 -1.068 3.788
H16 -1.588 -0.858 0.352
H17 -1.231 0.756 0.977
H18 0.750 -1.529 0.622
H19 1.382 -0.229 2.578
H20 2.490 0.090 1.248
H21 0.289 1.906 2.307
H22 1.997 2.240 2.191
H23 0.944 3.409 0.255
H24 0.674 2.119 -1.719
H25 1.799 -0.245 -1.083
H26 -1.155 -0.084 -1.722
H27 1.329 -0.356 -3.469
H28 -0.329 -0.494 -4.047
H29 0.255 1.042 -3.426
H30 0.811 -2.409 -1.976
H31 -0.811 -2.381 -2.665
H32 -0.597 -2.382 -0.917

Forces:
C1 -69.9 -340.6 837.5
O2 76.6 72.4 -214.1
C3 164.1 0.5 -102.4
C4 7.9 4.3 -24.9
C5 -2.6 -0.2 1.3
C6 0.9 1.8 -1.5
C7 0.3 1.9 3.3
C8 0.5 -3.8 -0.3
C9 3.7 -2.0 -0.9
C10 -0.3 1.4 0.3
C11 1.1 0.1 -2.6
C12 1.8 0.7 0.2
H13 -36.0 226.3 -45.9
H14 -110.2 -91.2 -179.6
H15 -45.1 129.6 -277.3
H16 7.0 0.6 2.4
H17 5.7 -2.8 0.8
H18 -1.6 1.9 0.3
H19 0.5 0.4 1.7
H20 0.3 -1.1 0.4
H21 0.4 0.3 0.4
H22 -1.5 -0.2 0.3
H23 -0.6 -0.4 -0.1
H24 -0.5 0.7 -1.2
H25 -0.4 0.6 -0.7
H26 0.3 -0.2 0.1
H27 -1.3 0.3 0.5
H28 -0.2 1.1 1.0
H29 0.3 -1.4 0.6
H30 -0.8 0.1 0.3
H31 -0.3 0.0 0.3
H32 -0.2 -0.9 -0.4

C#CCc1cc(CO)no1

Energy above the relaxed shape: 821.2 kJ/mol

Positions:
C1 -2.624 2.537 0.793
C2 -1.958 2.088 -0.247
C3 -1.197 1.785 -1.311
C4 -0.059 0.676 -0.682
C5 0.251 -0.003 0.469
C6 1.252 -0.866 0.032
C7 1.855 -2.070 0.559
O8 0.774 -3.091 1.182
N9 1.503 -0.776 -1.208
O10 0.825 0.216 -1.751
H11 -3.227 2.658 1.627
H12 -0.433 2.630 -1.425
H13 -1.716 1.443 -1.978
H14 -0.287 0.073 1.133
H15 2.639 -2.513 0.295
H16 2.205 -1.732 1.762
H17 0.565 -3.334 0.508

Forces:
C1 439.9 -291.4 -684.1
C2 -689.4 412.4 1000.9
C3 1108.2 177.9 678.9
C4 -25.5 53.4 -345.0
C5 693.9 62.1 -1279.1
C6 22.9 -236.4 16.3
C7 -621.4 311.6 1146.9
O8 892.8 983.3 1869.7
N9 206.0 -39.5 -248.8
O10 -275.2 183.5 185.9
H11 -65.2 23.3 91.7
H12 -141.2 -86.4 -101.4
H13 -443.7 -359.0 -783.0
H14 -855.2 90.6 1222.9
H15 569.1 -349.0 -341.2
H16 -44.0 -60.0 -311.8
H17 -772.1 -876.4 -2118.8

CC(C)[C@@H]1C[C@H]1C(F)(F)F

Energy above the relaxed shape: 191.4 kJ/mol

Positions:
C1 -0.409 -2.267 0.427
C2 -0.034 -1.143 -0.391
C3 1.450 -1.346 -0.645
C4 -0.210 0.095 0.447
C5 -1.440 0.817 0.241
C6 -0.299 1.367 -0.286
C7 0.256 2.654 0.246
F8 0.234 2.695 1.581
F9 -0.421 3.759 -0.264
F10 1.572 2.866 -0.140
H11 0.068 -2.447 1.320
H12 -0.285 -3.230 -0.151
H13 -1.512 -2.245 0.535
H14 -0.504 -0.969 -1.344
H15 2.104 -1.367 0.255
H16 1.751 -2.253 -1.228
H17 1.843 -0.345 -1.358
H18 0.193 0.279 1.376
H19 -2.292 0.373 -0.200
H20 -1.888 1.263 1.141
H21 -0.298 1.384 -1.410

Forces:
C1 -405.8 -348.4 -262.0
C2 337.7 125.4 114.0
C3 260.6 264.2 -273.5
C4 14.3 -30.0 -209.1
C5 -539.9 -24.6 432.2
C6 266.2 300.4 -426.0
C7 78.8 104.2 -98.9
F8 -13.5 29.8 -42.6
F9 64.2 -146.6 96.2
F10 -151.4 -47.0 49.6
H11 112.4 33.7 200.6
H12 8.7 76.7 41.3
H13 37.8 -8.1 68.3
H14 -64.9 -43.4 -14.1
H15 -72.3 24.4 -35.7
H16 -67.5 64.9 31.3
H17 -75.4 -273.8 197.0
H18 112.4 -64.4 187.8
H19 -19.7 -37.3 -153.0
H20 57.7 14.8 -16.5
H21 59.6 -15.2 112.8

COC(=O)/C(C)=C/c1ccc(N)cc1

Energy above the relaxed shape: 600.5 kJ/mol

Positions:
C1 -4.771 -0.640 -0.984
O2 -3.527 -0.350 -0.589
C3 -2.625 -1.453 -0.217
O4 -3.176 -2.457 0.035
C5 -1.184 -1.284 0.036
C6 -0.423 -2.331 0.522
C7 -0.693 0.109 -0.235
C8 0.624 0.471 -0.015
C9 1.703 -0.147 -0.286
C10 3.088 0.291 -0.177
C11 3.419 1.484 0.362
N12 4.456 2.133 0.254
C13 2.151 2.375 0.392
C14 0.905 1.812 0.363
H15 -4.799 -1.456 -1.574
H16 -5.250 0.165 -1.197
H17 -5.182 -0.896 0.084
H18 -0.999 -3.016 1.076
H19 0.052 -3.027 -0.251
H20 0.257 -2.016 1.059
H21 -1.528 0.816 -0.522
H22 1.671 -1.282 -0.519
H23 3.957 -0.373 -0.242
H24 5.195 1.516 0.524
H25 4.610 2.923 0.921
H26 2.313 3.437 0.800
H27 -0.034 2.609 0.420

Forces:
C1 16.6 -407.7 687.0
O2 709.2 112.6 -5.0
C3 -187.7 248.8 -7.5
O4 -100.3 -301.4 25.0
C5 -125.0 844.1 -328.1
C6 -324.9 -607.5 -469.7
C7 -472.8 -524.7 68.6
C8 -167.5 504.9 103.5
C9 660.2 -694.5 -119.8
C10 -26.3 -177.7 105.1
C11 -1262.7 27.3 -180.9
N12 937.6 439.0 203.5
C13 159.6 -36.9 242.7
C14 -245.4 398.8 -34.1
H15 -60.6 -235.7 -220.5
H16 -261.7 487.6 -220.9
H17 -78.9 -41.5 -197.8
H18 -92.3 -68.4 76.9
H19 -53.0 102.9 49.9
H20 665.1 291.9 506.0
H21 135.0 -66.3 38.1
H22 -12.4 194.8 -9.3
H23 -72.3 -46.6 -64.3
H24 143.1 -26.4 -60.8
H25 -73.5 -55.8 -99.2
H26 -41.0 -147.9 -95.9
H27 231.6 -213.5 7.5

COCSSCc1ccc(OC)cc1

Energy above the relaxed shape: 27.1 kJ/mol

Positions:
C1 -0.078 -2.352 3.144
O2 0.037 -2.888 1.853
C3 0.564 -1.964 0.942
S4 2.304 -1.544 1.235
S5 2.351 0.193 2.262
C6 2.291 1.458 0.927
C7 1.054 1.334 0.055
C8 -0.206 1.808 0.519
C9 -1.327 1.634 -0.221
C10 -1.242 1.008 -1.459
O11 -2.422 0.907 -2.135
C12 -2.432 0.292 -3.389
C13 -0.050 0.564 -1.930
C14 1.125 0.708 -1.161
H15 -0.630 -1.428 3.119
H16 0.881 -2.164 3.600
H17 -0.632 -3.102 3.761
H18 0.028 -0.999 0.997
H19 0.525 -2.402 -0.021
H20 3.196 1.347 0.332
H21 2.354 2.397 1.491
H22 -0.244 2.318 1.521
H23 -2.265 2.028 0.084
H24 -3.461 0.253 -3.772
H25 -1.767 0.810 -4.069
H26 -2.093 -0.788 -3.339
H27 0.033 0.081 -2.919
H28 2.083 0.322 -1.571

Forces:
C1 -72.4 -101.8 70.7
O2 18.4 -5.3 -47.0
C3 -37.8 81.9 143.1
S4 67.6 -30.4 -19.3
S5 -26.8 16.7 -2.8
C6 -32.8 -14.2 -12.8
C7 34.5 57.0 122.1
C8 146.2 38.1 145.7
C9 -22.4 17.4 -20.9
C10 -105.9 -2.2 -43.6
O11 -41.5 17.9 45.1
C12 28.4 -165.1 -28.6
C13 143.2 -92.7 -115.0
C14 13.3 -33.4 -91.2
H15 -32.8 47.6 3.4
H16 43.3 1.6 9.4
H17 45.9 63.2 -53.1
H18 -1.6 -35.7 -23.1
H19 -11.2 -36.0 -89.1
H20 -2.3 2.5 -0.4
H21 -15.9 -9.2 -22.8
H22 -2.4 -56.0 -113.7
H23 -62.1 12.9 25.5
H24 37.0 40.1 28.4
H25 -1.5 15.8 -33.5
H26 -19.3 101.9 10.4
H27 -12.3 31.2 67.8
H28 -76.8 36.3 45.4

C#CCCC(=C=O)COC

Energy above the relaxed shape: 430.1 kJ/mol

Positions:
C1 -1.089 0.153 -2.798
C2 -0.824 -0.519 -1.850
C3 -0.545 -1.674 -0.770
C4 0.777 -1.349 -0.353
C5 1.007 -0.101 0.302
C6 1.696 0.999 -0.503
O7 2.334 1.788 -1.086
C8 0.894 0.204 1.571
O9 -0.553 0.275 1.833
C10 -1.288 1.291 1.278
H11 -1.259 0.816 -3.608
H12 -0.821 -2.598 -1.264
H13 -1.218 -1.449 0.003
H14 1.245 -2.335 0.412
H15 1.697 -1.467 -1.272
H16 1.129 1.234 2.089
H17 1.315 -0.518 2.308
H18 -2.218 1.222 1.571
H19 -0.945 2.272 1.712
H20 -1.088 1.271 0.239

Forces:
C1 -14.0 105.3 -110.7
C2 -11.5 -317.7 221.7
C3 -244.9 290.5 -377.6
C4 710.7 -516.8 -23.5
C5 538.6 469.5 -904.1
C6 -130.9 -324.8 174.1
O7 -107.8 -87.6 75.8
C8 -263.5 372.0 883.1
O9 -46.8 -268.7 240.7
C10 541.5 207.8 -20.4
H11 -5.2 5.8 -4.2
H12 58.6 -25.6 15.7
H13 -96.6 -5.2 115.2
H14 -134.2 275.6 -169.7
H15 -292.2 23.3 216.5
H16 86.6 -139.4 -186.7
H17 -63.7 2.9 -54.7
H18 -468.1 -83.3 96.0
H19 -2.2 -32.8 -53.4
H20 -54.4 49.4 -133.8